Isomers (computed, gas phase, 298.15 K)

C6H10N2O4 (±0.2 kcal/mol)

| isomer | relative enthalpy (kcal/mol) |
| --- | --- |
| O=[N+]([O-])[C@H]1CCCC[C@H]1[N+](=O)[O-] | 2.1 |
| O=[N+]([O-])[C@H]1CCCC[C@@H]1[N+](=O)[O-] | 0.0 |

C16H22N4O2S (±1 kcal/mol)

| isomer | relative enthalpy (kcal/mol) |
| --- | --- |
| C#C[C@H]1NC[C@H](S)[C@H](Oc2nnco2)[C@H]1/N=C\C1CCCCC1 | 62.9 |
| O=C(N[C@H]1CN[C@H](/C=N/O)[C@H]2CCSCN[C@@H]21)c1ccccc1 | 20.9 |
| O=C(c1nnns1)[C@H](/N=C/[C@H]1C[C@@H]2CC[C@@H]2CO1)C1CCCC1 | 59.6 |
| CS[C@H]1C[C@H]2[C@@H]1[C@H](NC(C)=O)CC[C@@H]2NC(=O)c1cccnn1 | 0.0 |
| N#C[C@H]1CNCNC[C@H]2CC[C@H](S(=O)(=O)c3ccccn3)C[C@H]21 | 13.6 |
| c1cc(CCOCS[C@H]2CCNCO2)cc(Nc2cn[nH]c2)c1 | 27.6 |
| C=CN1CCCCC[C@H](OC(=O)C2(Sc3nccnn3)CC2)C1 | 50.4 |
| NC[C@H]1CCC[C@@H]1OC(=O)c1cc(C#C[C@@H]2CCNCN2)ns1 | 32.3 |

C7H12O3S (±0.5 kcal/mol)

| isomer | relative enthalpy (kcal/mol) |
| --- | --- |
| CS(=O)(=O)[C@H]1CCCCC1=O | 3.1 |
| CO[C@H]1CC[C@H]([S@@](C)=O)C1=O | 32.1 |
| CS[C@H]1CO[C@H](OC(C)=O)C1 | 0.0 |
| C[S@](=O)C(=O)C(=O)C(C)(C)C | 28.9 |
| C[C@H]1CC[C@@H](S(C)(=O)=O)C1=O | 3.2 |
| C=C[C@H]1CO[C@@H](S(C)(=O)=O)C1 | 28.7 |
| COC(=O)[C@H]1C[C@H](SC)CO1 | 10.6 |
| CS(=O)(=O)C1CCC(=O)CC1 | 3.1 |

C12H16 (±0.5 kcal/mol)

| isomer | relative enthalpy (kcal/mol) |
| --- | --- |
| CC(C)c1ccccc1C1CC1 | 1.7 |
| CC(C)(C)[C@H]1C=CC2=CC=C[C@@H]21 | 15.8 |
| C[C@H](c1ccccc1)C1CCC1 | 0.0 |
| C#C[C@@H]1C=C[C@H](C(C)(C)C)C=C1 | 42.8 |

C8H9ClO (±0.2 kcal/mol)

| isomer | relative enthalpy (kcal/mol) |
| --- | --- |
| C=C[C@H](Cl)O/C=C\C#CC | 0.0 |
| C=C[C@H](Cl)O/C=C/C#CC | 0.3 |

C14H28Si (±0.2 kcal/mol)

| isomer | relative enthalpy (kcal/mol) |
| --- | --- |
| C[Si](C)(C)[C@H]1CCCCC[C@H]2CCC[C@@H]21 | 0.0 |
| C[Si](C)(C)[C@H]1CCCCC[C@H]2CCC[C@H]21 | 2.0 |
| C[Si](C)(C)[C@H]1CCCCC[C@@H]2CCC[C@H]21 | 2.1 |
| C[Si](C)(C)[C@H]1CCCCC[C@@H]2CCC[C@@H]21 | 1.9 |